Electron affinities of radicals, calculated (isolated molecules, 298.15 K, from a machine-learned potential, ±2 kJ/mol):

{"radical": "CC[C]1CCCCC1=O", "anion": "CC[C-]1CCCCC1=O", "electron_affinity_kj_per_mol": 146.2}
{"radical": "CCC1CCC[CH]C1=O", "anion": "CCC1CCC[CH-]C1=O", "electron_affinity_kj_per_mol": 158.6}